Tautomers, calculated (gas phase, 298.15 K, from a machine-learned potential, ±0.013 eV)

| tautomer A | tautomer B | ΔH (A to B) (eV) | ΔG (A to B) (eV) | B at equilibrium (%) |
| --- | --- | --- | --- | --- |
| O=C(O)CNS | OC(O)=CNS | 1.119 | 1.105 | <1 |